Relaxed molecules, calculated positions (pm). Atoms in no particular order

| atom | x (pm) | y (pm) | z (pm) |
| --- | --- | --- | --- |
| O1 | 173.8 | -5.5 | 175.0 |
| C2 | -345.8 | 89.2 | 121.8 |
| C3 | 280.7 | -187.1 | -128.5 |
| C4 | -139.8 | 214.3 | 111.6 |
| C5 | -271.1 | 202.0 | 154.6 |
| H6 | 359.0 | -158.1 | 66.6 |
| H7 | -345.8 | -98.8 | 18.6 |
| H8 | -79.3 | 300.0 | 136.9 |
| O9 | 62.9 | 62.3 | -261.0 |
| C10 | -157.1 | -0.1 | 0.1 |
| C11 | 261.4 | -163.0 | 18.8 |
| N12 | 113.4 | 22.4 | -41.9 |
| C13 | 122.7 | -1.8 | -179.1 |
| C14 | 181.8 | -42.2 | 61.0 |
| N15 | 206.1 | -107.2 | -212.8 |
| H16 | -314.7 | 280.5 | 214.7 |
| O17 | 46.0 | 136.5 | -7.3 |
| C18 | -288.4 | -11.2 | 45.0 |
| O19 | 354.4 | -272.1 | -171.8 |
| C20 | -84.8 | 112.7 | 34.7 |
| H21 | 211.3 | -250.9 | 60.0 |
| H22 | -447.8 | 79.6 | 156.0 |
| H23 | -113.7 | -77.6 | -61.4 |
| H24 | 215.1 | -123.9 | -311.9 |

Bonds of each atom but hydrogen, with their lengths:
O1: C14 120.0
C2: C5 139.2, C18 138.8, H22 108.0
C3: C11 150.5, N15 138.0, O19 120.5
C4: C5 138.7, H8 107.9, C20 138.8
C5: C2 139.2, C4 138.7, H16 108.1
O9: C13 120.0
C10: C18 139.2, C20 138.4, H23 108.0
C11: C3 150.5, H6 108.8, C14 150.7, H21 109.2
N12: C13 139.6, C14 139.4, O17 137.0
C13: O9 120.0, N12 139.6, N15 138.6
C14: O1 120.0, C11 150.7, N12 139.4
N15: C3 138.0, C13 138.6, H24 100.9
O17: N12 137.0, C20 139.4
C18: C2 138.8, H7 108.0, C10 139.2
O19: C3 120.5
C20: C4 138.8, C10 138.4, O17 139.4

Double bonds: O1=C14, C3=O19, O9=C13
Aromatic bonds: C2:C5, C2:C18, C4:C5, C4:C20, C10:C18, C10:C20

SMILES: O=C1CC(=O)N(Oc2ccccc2)C(=O)N1

Atoms in the order of the SMILES: O19, C3, C11, C14, O1, N12, O17, C20, C4, C5, C2, C18, C10, C13, O9, N15


| atom | x (pm) | y (pm) | z (pm) |
| --- | --- | --- | --- |
| C1 | -19.3 | 208.7 | -89.1 |
| H2 | 144.5 | 324.8 | -163.4 |
| H3 | -195.4 | -246.0 | 175.9 |
| C4 | 36.1 | -338.6 | -53.0 |
| C5 | 118.0 | -226.8 | -48.6 |
| O6 | 178.7 | 287.4 | 28.8 |
| H7 | -363.3 | 242.4 | -23.4 |
| C8 | 126.3 | 241.4 | -96.0 |
| C9 | 167.8 | 70.6 | 141.9 |
| H10 | 60.8 | -419.9 | -119.7 |
| C11 | -26.7 | -127.9 | 118.2 |
| H12 | 180.9 | 154.1 | -131.6 |
| C13 | -76.7 | -346.7 | 28.3 |
| C14 | -263.5 | 214.4 | -52.7 |
| H15 | 206.3 | -218.8 | -110.3 |
| H16 | -140.1 | -434.1 | 24.9 |
| H17 | -290.3 | 20.9 | -144.6 |
| O18 | 169.7 | -13.1 | 33.0 |
| S19 | -131.7 | 318.5 | -19.1 |
| H20 | -52.9 | -44.2 | 181.3 |
| C21 | -82.3 | 97.0 | -136.1 |
| H22 | 184.6 | 257.7 | 228.4 |
| C23 | 175.5 | 203.7 | 135.3 |
| H24 | 166.9 | 22.7 | 238.9 |
| C25 | -107.4 | -241.2 | 113.2 |
| C26 | -223.0 | 100.2 | -115.5 |
| H27 | -29.6 | 14.8 | -182.0 |
| C28 | 86.2 | -122.0 | 37.5 |

Bonds of each atom but hydrogen, with their lengths:
C1: C8 149.4, S19 172.0, C21 136.6
C4: C5 138.7, H10 108.0, C13 139.3
C5: C4 138.7, H15 108.0, C28 139.3
O6: C8 143.0, C23 135.5
C8: C1 149.4, H2 108.8, O6 143.0, H12 108.9
C9: O18 137.4, C23 133.5, H24 108.2
C11: H20 108.0, C25 139.2, C28 138.9
C13: C4 139.3, H16 108.0, C25 138.9
C14: H7 107.7, S19 171.3, C26 136.5
O18: C9 137.4, C28 137.3
S19: C1 172.0, C14 171.3
C21: C1 136.6, C26 142.2, H27 107.9
C23: O6 135.5, C9 133.5, H22 108.0
C25: H3 108.2, C11 139.2, C13 138.9
C26: C14 136.5, H17 108.0, C21 142.2
C28: C5 139.3, C11 138.9, O18 137.3

Double bond: C9=C23
Aromatic bonds: C1:S19, C1:C21, C4:C5, C4:C13, C5:C28, C11:C25, C11:C28, C13:C25, C14:S19, C14:C26, C21:C26

SMILES: C(=C/Oc1ccccc1)/OCc1cccs1

Atoms in the order of the SMILES: C23, C9, O18, C28, C5, C4, C13, C25, C11, O6, C8, C1, C21, C26, C14, S19


| atom | x (pm) | y (pm) | z (pm) |
| --- | --- | --- | --- |
| C1 | 398.7 | -22.5 | 95.5 |
| C2 | -299.2 | -211.7 | -45.2 |
| C3 | -348.9 | -160.3 | -163.4 |
| C4 | -79.7 | 76.4 | 68.9 |
| C5 | -104.9 | 226.3 | 97.4 |
| H6 | -156.5 | 273.8 | 14.1 |
| H7 | -58.7 | 25.3 | 163.2 |
| H8 | -327.7 | -310.9 | -13.6 |
| H9 | 490.2 | 6.8 | 144.7 |
| C10 | 56.6 | 119.0 | 6.2 |
| H11 | 93.6 | 235.6 | 186.9 |
| C12 | 173.5 | 26.3 | 19.2 |
| H13 | 75.1 | -134.9 | -83.4 |
| H14 | 299.6 | 164.9 | 123.8 |
| C15 | 47.5 | 248.7 | 89.0 |
| H16 | -155.9 | 251.5 | 190.1 |
| C17 | -176.0 | -4.8 | -11.7 |
| H18 | 266.4 | -292.4 | -60.9 |
| C19 | 291.0 | 65.1 | 83.2 |
| F20 | -432.5 | -235.3 | -237.1 |
| C21 | 165.6 | -103.1 | -33.0 |
| H22 | 39.0 | 142.7 | -99.1 |
| C23 | 271.6 | -192.0 | -21.2 |
| C24 | -228.7 | 43.1 | -131.8 |
| H25 | 84.0 | 340.8 | 44.1 |
| H26 | -172.6 | -171.6 | 122.7 |
| F27 | 489.6 | -235.2 | 55.1 |
| C28 | -212.6 | -132.9 | 29.9 |
| C29 | 386.5 | -149.6 | 43.2 |
| C30 | -315.4 | -33.8 | -208.4 |
| H31 | -356.7 | 2.7 | -301.3 |
| H32 | -201.9 | 141.9 | -166.9 |

Bonds of each atom but hydrogen, with their lengths:
C1: H9 107.9, C19 139.4, C29 138.0
C2: C3 138.1, H8 107.9, C28 139.1
C3: C2 138.1, F20 134.3, C30 138.4
C4: C5 154.7, H7 109.3, C10 156.0, C17 149.5
C5: C4 154.7, H6 108.9, C15 154.3, H16 108.8
C10: C4 156.0, C12 149.8, C15 154.1, H22 109.4
C12: C10 149.8, C19 139.3, C21 139.8
C15: C5 154.3, C10 154.1, H11 109.0, H25 108.8
C17: C4 149.5, C24 139.6, C28 139.6
C19: C1 139.4, C12 139.3, H14 108.1
F20: C3 134.3
C21: C12 139.8, H13 108.4, C23 138.8
C23: H18 108.1, C21 138.8, C29 138.4
C24: C17 139.6, C30 138.9, H32 108.2
F27: C29 134.5
C28: C2 139.1, C17 139.6, H26 108.2
C29: C1 138.0, C23 138.4, F27 134.5
C30: C3 138.4, C24 138.9, H31 108.0

Aromatic bonds: C1:C19, C1:C29, C2:C3, C2:C28, C3:C30, C12:C19, C12:C21, C17:C24, C17:C28, C21:C23, C23:C29, C24:C30

SMILES: Fc1ccc([C@@H]2CC[C@H]2c2ccc(F)cc2)cc1

Atoms in the order of the SMILES: F20, C3, C30, C24, C17, C4, C5, C15, C10, C12, C21, C23, C29, F27, C1, C19, C28, C2


| atom | x (pm) | y (pm) | z (pm) |
| --- | --- | --- | --- |
| F1 | 57.2 | 215.6 | 283.1 |
| O2 | 12.3 | -144.7 | -23.2 |
| H3 | 98.8 | 10.8 | 153.3 |
| C4 | -3.6 | -10.7 | -34.1 |
| O5 | -83.4 | 42.6 | -105.1 |
| O6 | 74.9 | 196.8 | 62.4 |
| H7 | -171.3 | -178.5 | -113.7 |
| C8 | 98.1 | 57.4 | 54.8 |
| H9 | 196.4 | 44.3 | 10.3 |
| C10 | -2.8 | 235.4 | 165.0 |
| C11 | -71.3 | -221.2 | -109.9 |
| C12 | -15.3 | -226.4 | -245.3 |
| F13 | -27.8 | 363.7 | 151.9 |
| N14 | 30.5 | -232.3 | -351.2 |
| F15 | -118.3 | 168.5 | 169.7 |
| H16 | -74.5 | -321.2 | -67.9 |

Bonds of each atom but hydrogen, with their lengths:
F1: C10 133.9
O2: C4 135.4, C11 142.7
C4: O2 135.4, O5 119.4, C8 151.3
O5: C4 119.4
O6: C8 141.5, C10 134.4
C8: H3 109.0, C4 151.3, O6 141.5, H9 108.7
C10: F1 133.9, O6 134.4, F13 131.4, F15 133.6
C11: O2 142.7, H7 108.8, C12 146.6, H16 108.5
C12: C11 146.6, N14 115.5
F13: C10 131.4
N14: C12 115.5
F15: C10 133.6

Double bond: C4=O5
Triple bond: C12#N14

SMILES: N#CCOC(=O)COC(F)(F)F

Atoms in the order of the SMILES: N14, C12, C11, O2, C4, O5, C8, O6, C10, F15, F1, F13


| atom | x (pm) | y (pm) | z (pm) |
| --- | --- | --- | --- |
| H1 | -25.4 | 113.1 | 274.1 |
| C2 | 50.5 | 142.0 | 75.4 |
| C3 | -241.2 | -197.9 | -128.3 |
| C4 | -21.3 | -118.0 | -68.2 |
| C5 | 186.3 | 147.1 | 276.1 |
| H6 | 184.8 | -88.4 | -245.7 |
| H7 | 156.6 | 175.8 | -107.4 |
| H8 | -128.3 | -65.4 | 104.4 |
| H9 | -160.4 | 174.9 | 62.4 |
| C10 | -82.4 | 120.7 | 8.4 |
| H11 | 193.6 | 139.7 | 383.7 |
| H12 | 376.7 | 203.3 | 2.0 |
| H13 | 396.0 | 184.5 | 248.0 |
| H14 | -266.4 | 17.6 | -151.6 |
| C15 | 288.9 | 182.9 | 61.8 |
| H16 | -79.4 | 160.8 | -92.9 |
| C17 | 62.7 | 132.2 | 214.1 |
| H18 | 71.5 | -131.6 | -12.1 |
| O19 | 103.5 | -137.5 | -262.1 |
| H20 | -252.2 | -196.0 | -236.5 |
| H21 | -339.0 | -43.9 | -4.0 |
| C22 | -121.5 | -26.9 | 2.3 |
| C23 | -100.0 | -245.9 | -90.2 |
| C24 | 165.1 | 167.6 | 0.2 |
| O25 | 8.6 | -53.4 | -191.9 |
| H26 | -317.8 | -264.6 | -89.2 |
| C27 | 300.0 | 172.4 | 200.1 |
| C28 | -253.8 | -54.7 | -71.0 |
| H29 | -53.9 | -309.2 | -165.6 |
| H30 | -101.9 | -301.5 | 3.7 |

Bonds of each atom but hydrogen, with their lengths:
C2: C10 150.3, C17 139.6, C24 139.4
C3: H20 108.8, C23 153.9, H26 108.8, C28 154.8
C4: H18 109.3, C22 152.7, C23 151.8, O25 142.7
C5: H11 108.1, C17 139.1, C27 139.1
C10: C2 150.3, H9 109.3, H16 109.0, C22 152.8
C15: H12 108.2, C24 139.1, C27 139.1
C17: H1 108.3, C2 139.6, C5 139.1
O19: H6 96.4, O25 144.9
C22: C4 152.7, H8 109.3, C10 152.8, C28 153.8
C23: C3 153.9, C4 151.8, H29 108.7, H30 109.1
C24: C2 139.4, H7 108.2, C15 139.1
O25: C4 142.7, O19 144.9
C27: C5 139.1, H13 108.0, C15 139.1
C28: C3 154.8, H14 109.0, H21 108.9, C22 153.8

Aromatic bonds: C2:C17, C2:C24, C5:C17, C5:C27, C15:C24, C15:C27

SMILES: OO[C@@H]1CCC[C@@H]1Cc1ccccc1

Atoms in the order of the SMILES: O19, O25, C4, C23, C3, C28, C22, C10, C2, C17, C5, C27, C15, C24


| atom | x (pm) | y (pm) | z (pm) |
| --- | --- | --- | --- |
| C1 | -59.1 | 116.2 | -239.0 |
| H2 | -43.6 | -59.5 | 306.2 |
| H3 | 37.2 | 113.9 | -290.0 |
| C4 | -7.2 | -97.2 | -113.3 |
| O5 | -94.8 | 9.2 | 83.0 |
| H6 | 220.2 | 65.8 | 299.3 |
| H7 | -202.6 | -20.3 | -154.2 |
| S8 | 164.7 | -31.1 | 92.0 |
| C9 | -105.8 | -24.3 | -204.0 |
| H10 | -118.7 | -83.0 | -295.0 |
| H11 | -39.3 | -200.3 | -96.9 |
| H12 | 93.6 | -129.8 | 362.2 |
| C13 | 123.6 | 40.9 | 256.2 |
| C14 | 1.5 | -33.7 | 23.6 |
| N15 | 47.8 | -41.4 | 345.5 |
| H16 | 92.3 | -101.1 | -158.1 |
| H17 | 68.9 | 132.5 | 235.9 |
| H18 | -48.4 | 177.2 | -149.2 |
| H19 | -130.4 | 165.9 | -304.4 |

Bonds of each atom but hydrogen, with their lengths:
C1: H3 109.0, C9 152.1, H18 109.1, H19 108.8
C4: C9 152.5, H11 109.2, C14 151.2, H16 109.2
O5: C14 121.0
S8: C13 183.9, C14 177.0
C9: C1 152.1, C4 152.5, H7 108.9, H10 109.1
C13: H6 108.7, S8 183.9, N15 143.2, H17 108.6
C14: C4 151.2, O5 121.0, S8 177.0
N15: H2 101.1, H12 101.0, C13 143.2

Double bond: O5=C14

SMILES: CCCC(=O)SCN

Atoms in the order of the SMILES: C1, C9, C4, C14, O5, S8, C13, N15